## Tautomers (computed, gas phase, 298.15 K, ±0.02 eV)

tautomer A: tautomer B; ΔH (A to B) (eV); ΔG (A to B) (eV); B at equilibrium (%)
NC(=O)c1cc(C(F)(F)F)cc(Cl)n1: N=C(O)c1cc(C(F)(F)F)cc(Cl)n1; 0.530; 0.551; <1
NC(=O)c1cc(C=O)nc(C(F)(F)F)c1: N=C(O)c1cc(C=O)nc(C(F)(F)F)c1; 0.472; 0.490; <1
NC(=O)c1cc(CO)cc(C(=O)O)n1: N=C(O)c1cc(CO)cc(C(=O)O)n1; 0.548; 0.570; <1
NC(=O)c1cc(N)nc(C2CC2)c1: N=C1CC(C(N)=O)C=C(C2=CC2)N1; 2.197; 2.148; <1
NC(=O)c1cc(N)nc(C2CC2)c1: N=C(O)C1=CC(=C2CC2)NC(N)=C1; 2.094; 2.056; <1
NC(=O)c1cc(N)nc(C2CC2)c1: NC(=O)C1=CC(=C2CC2)N=C(N)C1; 1.381; 1.341; <1
NC(=O)c1cc(N)nc(C2CC2)c1: NC1=NC(C2=CC2)=CC(=C(N)O)C1; 2.946; 2.897; <1
NC(=O)c1cc(O)cc(N)n1: N=C(O)C1=CC(=O)CC(N)=N1; 1.155; 1.115; <1
NC(=O)c1cc(O)cc(N)n1: N=C(O)c1cc(O)cc(=N)[nH]1; 1.358; 1.367; <1
NC(=O)c1cc(O)cc(N)n1: N=C1CC(=O)C=C(C(N)=O)N1; 0.735; 0.715; <1
NC(=O)c1cc(O)cc(N)n1: N=c1cc(O)cc(C(N)=O)[nH]1; 0.753; 0.752; <1
NCc1cc(C(F)(F)F)cc(S)n1: NCc1cc(C(F)(F)F)cc(=S)[nH]1; -0.009; 0.017; 34